# Tautomeric equilibria, computed (isolated molecules, 298.15 K, ±0.014 to 0.03 eV)

tautomer A: tautomer B; ΔH (A to B) (eV); ΔG (A to B) (eV)
- O=C(OCC1CC1)C1=CC=CC(=S)C1: O=C(OCC1CC1)c1cccc(S)c1; -1.067; -1.062
- OC(O)=C(CBr)C1CO1: O=C(O)C(CBr)C1CO1; -0.688; -0.699
- C=CCN=C(O)CCO: C=CCNC(=O)CCO; -0.593; -0.623
- C=CCNC(O)=CCO: C=CCNC(=O)CCO; -0.991; -1.007
- C=C(O)NC(C)(C)CS(C)(=O)=O: CC(=O)NC(C)(C)CS(C)(=O)=O; -1.178; -1.220
- CC(O)=NC(C)(C)CS(C)(=O)=O: CC(=O)NC(C)(C)CS(C)(=O)=O; -0.683; -0.729
- CC(=O)N=c1[nH]c(C2CC2)co1: CC(=O)Nc1nc(C2CC2)co1; -0.179; -0.180
- C=C(O)Nc1nc(C2CC2)co1: CC(=O)Nc1nc(C2CC2)co1; -0.829; -0.843
- CC(O)=Nc1nc(C2CC2)co1: CC(=O)Nc1nc(C2CC2)co1; -0.117; -0.142
- C=C(O)N=c1[nH]c(C2CC2)co1: CC(=O)Nc1nc(C2CC2)co1; -1.283; -1.295
- N=C1Cc2ccc(C(=N)O)cc2O1: NC(=O)c1ccc2cc(N)oc2c1; -0.572; -0.583
- N=C1C=C2C=CC(C(N)=O)C=C2O1: NC(=O)c1ccc2cc(N)oc2c1; -1.014; -1.004
- N=C(O)c1ccc2cc(N)oc2c1: NC(=O)c1ccc2cc(N)oc2c1; -0.493; -0.504
- N=C1Cc2ccc(C(N)=O)cc2O1: NC(=O)c1ccc2cc(N)oc2c1; -0.078; -0.078
- OC1=NC(C(F)F)CC1: O=C1CCC(C(F)F)N1; -0.427; -0.443
- OC1=CCC(C(F)F)N1: O=C1CCC(C(F)F)N1; -1.101; -1.103
- C=C(O)C1(S)CC1: CC(=O)C1(S)CC1; -0.564; -0.583
- CC(C)=C1CCCC1=O: C=C(C)C1CCCC1=O; 0.182; 0.210
- CC(C)=C1CCC=C1O: C=C(C)C1CCCC1=O; -0.309; -0.279
- C=C(C)C1CCC=C1O: C=C(C)C1CCCC1=O; -0.454; -0.465
- C=C(C)C1=C(O)CCC1: C=C(C)C1CCCC1=O; -0.283; -0.298
- CCC=C(O)C(=O)O: CCCC(=O)C(=O)O; -0.147; -0.163
- CSC1=C(O)OC(SC)C1: CSC1CC(SC)C(=O)O1; -0.967; -0.941
- Nc1cccc(C(O)=NCc2ccccc2)c1: Nc1cccc(C(=O)NCc2ccccc2)c1; -0.613; -0.617